## Heats of reaction, computed (isolated molecules, 298.15 K, ±1.7 to 5 kJ/mol)

| reaction | heat of reaction (kJ/mol) |
| --- | --- |
| N#CCCl + O (water) = NC(=O)CCl | -96.2 |
| N#CCCl + ClCl (chlorine) = N#CC(Cl)Cl + Cl (hydrogen chloride) | -87.6 |
| NC(=O)C(N)C(=O)NCCO + C (methane) = CCO (ethanol) + CNC(=O)C(N)C(N)=O | 25.1 |
| NC(=O)C(N)C(=O)NCCO + C (methane) = CCNC(=O)C(N)C(N)=O + CO (methanol) | 29.5 |
| CC(=O)NCC=O + CN (methylamine) = CN=CCNC(C)=O + O (water) | -25.1 |
| CC(=O)NCC=O + OO (hydrogen peroxide) = CC(=O)NCC(=O)O + O (water) | -367.5 |
| Cc1ccc(C(C)(O)O)cc1 + ClCl (chlorine) = Cc1ccc(C(C)(O)O)cc1Cl + Cl (hydrogen chloride) | -127.0 |
| Cc1ccc(C(C)(O)O)cc1 + ClCl (chlorine) = Cc1ccc(C(O)(O)CCl)cc1 + Cl (hydrogen chloride) | -118.1 |
| CC(=O)Nc1ccc(NC(C)=O)s1 + C (methane) = CC (ethane) + CC(=O)Nc1ccc(NC=O)s1 | 36.6 |
| CC(=O)Nc1ccc(NC(C)=O)s1 + ClCl (chlorine) = CC(=O)Nc1ccc(NC(=O)CCl)s1 + Cl (hydrogen chloride) | -112.5 |
| COC(Oc1ccccc1)c1cnc(SC)cn1 + ClCl (chlorine) = COC(Oc1ccccc1Cl)c1cnc(SC)cn1 + Cl (hydrogen chloride) | -118.4 |
| COC(Oc1ccccc1)c1cnc(SC)cn1 + O[N+](=O)[O-] (nitric acid) = COC(Oc1ccccc1)c1cnc(SC)c([N+](=O)[O-])n1 + O (water) | -106.1 |